Bond lengths and angles, calculated (gas phase, atoms numbered as in the SMILES, hydrogens last)

COC(O)(CBr)OC

| bond | length (Å) |
| --- | --- |
| C1-O2 | 1.419 |
| O2-C3 | 1.398 |
| C3-O4 | 1.386 |
| C3-C5 | 1.527 |
| C5-Br6 | 1.933 |
| C3-O7 | 1.383 |
| O7-C8 | 1.426 |

| angle | value (degrees) |
| --- | --- |
| C1-O2-C3 | 115.1 |
| O2-C3-O4 | 105.7 |
| O2-C3-C5 | 113.8 |
| O2-C3-O7 | 112.8 |
| O4-C3-C5 | 111.8 |
| O4-C3-O7 | 109.3 |
| C5-C3-O7 | 103.5 |
| C3-C5-Br6 | 111.3 |
| C3-O7-C8 | 114.5 |

O=C(O)CCc1ncccn1

| bond | length (Å) |
| --- | --- |
| O1=C2 | 1.203 |
| C2-O3 | 1.349 |
| C2-C4 | 1.503 |
| C4-C5 | 1.515 |
| C5-C6 | 1.503 |
| C6:N7 | 1.339 |
| N7:C8 | 1.330 |
| C8:C9 | 1.388 |
| C9:C10 | 1.383 |
| C10:N11 | 1.335 |
| N11:C6 | 1.333 |

| angle | value (degrees) |
| --- | --- |
| O1-C2-O3 | 122.5 |
| O1-C2-C4 | 125.7 |
| O3-C2-C4 | 111.7 |
| C2-C4-C5 | 112.0 |
| C4-C5-C6 | 113.8 |
| C5-C6-N7 | 115.9 |
| C5-C6-N11 | 118.1 |
| N7-C6-N11 | 126.0 |
| C6-N7-C8 | 116.4 |
| N7-C8-C9 | 122.5 |
| C8-C9-C10 | 116.3 |
| C9-C10-N11 | 122.3 |
| C10-N11-C6 | 116.5 |

COC(=O)c1onnc1Cc1ccnnn1

| bond | length (Å) |
| --- | --- |
| C1-O2 | 1.437 |
| O2-C3 | 1.334 |
| C3=O4 | 1.199 |
| C3-C5 | 1.479 |
| C5:O6 | 1.333 |
| O6:N7 | 1.409 |
| N7:N8 | 1.260 |
| N8:C9 | 1.378 |
| C9-C10 | 1.490 |
| C10-C11 | 1.505 |
| C11:C12 | 1.385 |
| C12:C13 | 1.378 |
| C13:N14 | 1.338 |
| N14:N15 | 1.318 |
| N15:N16 | 1.324 |
| C9:C5 | 1.360 |
| N16:C11 | 1.337 |

| angle | value (degrees) |
| --- | --- |
| C1-O2-C3 | 115.2 |
| O2-C3-O4 | 126.3 |
| O2-C3-C5 | 108.7 |
| O4-C3-C5 | 125.0 |
| C3-C5-O6 | 118.5 |
| C3-C5-C9 | 132.6 |
| O6-C5-C9 | 108.9 |
| C5-O6-N7 | 106.2 |
| O6-N7-N8 | 108.6 |
| N7-N8-C9 | 110.5 |
| N8-C9-C10 | 122.3 |
| N8-C9-C5 | 105.8 |
| C10-C9-C5 | 132.0 |
| C9-C10-C11 | 112.8 |

C[S@](=O)C[C@@H](O)CC(=O)O

| bond | length (Å) |
| --- | --- |
| C1-S2 | 1.790 |
| S2=O3 | 1.500 |
| S2-C4 | 1.805 |
| C4-C5 | 1.532 |
| C5-O6 | 1.410 |
| C5-C7 | 1.532 |
| C7-C8 | 1.513 |
| C8=O9 | 1.209 |
| C8-O10 | 1.330 |

| angle | value (degrees) |
| --- | --- |
| C1-S2-O3 | 105.8 |
| C1-S2-C4 | 96.3 |
| O3-S2-C4 | 107.4 |
| S2-C4-C5 | 113.3 |
| C4-C5-O6 | 108.3 |
| C4-C5-C7 | 113.3 |
| O6-C5-C7 | 111.1 |
| C5-C7-C8 | 108.5 |
| C7-C8-O9 | 121.1 |
| C7-C8-O10 | 117.4 |
| O9-C8-O10 | 121.4 |